Conformers, computed (isolated molecules, atoms numbered as in the SMILES, hydrogens last, machine-learned potential, ±0.1 kcal/mol):

C1=C([C@H]2CO2)[C@@H]1Oc1ccccc1:

{"conformer": "1", "shape": "C1-C2-C3-C4 -66°; C2-C6-O7-C8 85°; C6-O7-C8-C9 178°", "delta_e_kcal_per_mol": 0.00}
{"conformer": "2", "shape": "C1-C2-C3-C4 -62°; C2-C6-O7-C8 -149°; C6-O7-C8-C9 6°", "delta_e_kcal_per_mol": 0.28}
{"conformer": "3", "shape": "C1-C2-C3-C4 80°; C2-C6-O7-C8 90°; C6-O7-C8-C9 169°", "delta_e_kcal_per_mol": 1.04}
{"conformer": "4", "shape": "C1-C2-C3-C4 66°; C2-C6-O7-C8 82°; C6-O7-C8-C9 176°", "delta_e_kcal_per_mol": 1.06}
{"conformer": "5", "shape": "C1-C2-C3-C4 -6°; C2-C6-O7-C8 86°; C6-O7-C8-C9 178°", "delta_e_kcal_per_mol": 1.49}

C1=C(Cc2ccccc2)[C@H]1c1ccncc1:

{"conformer": "1", "shape": "C1-C2-C3-C4 110°; C2-C3-C4-C5 79°; C2-C10-C11-C12 -141°", "delta_e_kcal_per_mol": 0.00}
{"conformer": "2", "shape": "C1-C2-C3-C4 108°; C2-C3-C4-C5 78°; C2-C10-C11-C12 -139°", "delta_e_kcal_per_mol": 0.04}
{"conformer": "3", "shape": "C1-C2-C3-C4 -127°; C2-C3-C4-C5 -87°; C2-C10-C11-C12 38°", "delta_e_kcal_per_mol": 0.96}
{"conformer": "4", "shape": "C1-C2-C3-C4 -125°; C2-C3-C4-C5 75°; C2-C10-C11-C12 34°", "delta_e_kcal_per_mol": 1.11}

C1=C(Oc2ccccc2)C1:

{"conformer": "1", "shape": "C1-C2-O3-C4 1°; C2-O3-C4-C5 3°", "delta_e_kcal_per_mol": 0.00}
{"conformer": "2", "shape": "C1-C2-O3-C4 166°; C2-O3-C4-C5 150°", "delta_e_kcal_per_mol": 1.02}
{"conformer": "3", "shape": "C1-C2-O3-C4 -1°; C2-O3-C4-C5 95°", "delta_e_kcal_per_mol": 1.50}